## Proton affinities, calculated (isolated molecules, 298.15 K, machine-learned potential, ±2 kJ/mol)

### CC(C)C=C=CCN(C)C

ion formed: atom | proton affinity (kJ/mol)
CC(C)C=C=CC[NH+](C)C: N | 973.8

### CC(C)C=C=CCc1ccc(C#N)cc1

CC(C)C=C=CCc1ccc(C#[NH+])cc1: N | 828.9

### CC(C)C=C=CCc1ccc(N)cc1

CC(C)C=C=CCc1ccc([NH3+])cc1: N | 893.7

### CC(C)CC=C=CCCO

CC(C)CC=C=CCC[OH2+]: O | 828.8